## Enthalpies of isomers, computed (isolated molecules, 298.15 K, machine-learned potential, ±0.5 kcal/mol)

### C10H9NO3

{"isomer": "O=[N+]([O-])c1ccc(/C=C/[C@H]2CO2)cc1", "relative_enthalpy_kcal_per_mol": 79.4}
{"isomer": "CC#C/C=N\\OC(=O)Cc1ccco1", "relative_enthalpy_kcal_per_mol": 67.6}
{"isomer": "C=C[C@H](C=O)c1ccc([N+](=O)[O-])cc1", "relative_enthalpy_kcal_per_mol": 62.7}
{"isomer": "O=C[C@H](/C=C/[N+](=O)[O-])c1ccccc1", "relative_enthalpy_kcal_per_mol": 62.7}
{"isomer": "O=CC/C=C/c1ccc([N+](=O)[O-])cc1", "relative_enthalpy_kcal_per_mol": 58.0}
{"isomer": "COOC(=O)Cc1ccc(C#N)cc1", "relative_enthalpy_kcal_per_mol": 42.3}
{"isomer": "CC(=O)OOCc1ccc(C#N)cc1", "relative_enthalpy_kcal_per_mol": 38.9}
{"isomer": "O=CCC(=O)C(=O)Cc1ccncc1", "relative_enthalpy_kcal_per_mol": 0.0}

### C5H13NO3Si

{"isomer": "C[Si](C)(C)[C@H](O)C[N+](=O)[O-]", "relative_enthalpy_kcal_per_mol": 7.3}
{"isomer": "C[Si](C)(C)C[C@H](O)[N+](=O)[O-]", "relative_enthalpy_kcal_per_mol": 0.0}